Computed heats of reaction (isolated molecules, 298.15 K, ±3 kJ/mol)

reaction,reaction enthalpy (kJ/mol),Gibbs energy of reaction (kJ/mol),log10 K
O=C(O)c1cc(=O)cco1 + CO → COC(=O)c1cc(=O)cco1 + O,-23,-18,3.2
O=C(O)c1cc(=O)cco1 + C → Cc1cc(=O)cco1 + O=CO,6,-3,0.6
O=C(O)c1cc(=O)cco1 + O[N+](=O)[O-] → O=C(O)c1occc(=O)c1[N+](=O)[O-] + O,-72,-66,11.5
O=C(O)c1cc(=O)cco1 + O[N+](=O)[O-] → O=C(O)c1cc(=O)cc([N+](=O)[O-])o1 + O,-89,-84,14.7